Proton affinities, computed (gas phase, 298.15 K, from a machine-learned potential, ±0.5 kcal/mol)

C=CC1CCCN1

{"ion_formed": "C=CC1CCC[NH2+]1", "atom": "N", "proton_affinity_kcal_per_mol": 228.3}

C#CC(CS)CCC=C

{"ion_formed": "C#CC(C[SH2+])CCC=C", "atom": "S", "proton_affinity_kcal_per_mol": 193.3}

C#Cc1ccon1

{"ion_formed": "C#Cc1cco[nH+]1", "atom": "N", "proton_affinity_kcal_per_mol": 202.9}

COCC1C=C(Br)C1

{"ion_formed": "C[OH+]CC1C=C(Br)C1", "atom": "O", "proton_affinity_kcal_per_mol": 196.2}

CNCSC

{"ion_formed": "C[NH2+]CSC", "atom": "N", "proton_affinity_kcal_per_mol": 220.9}

O=C(C=CCF)CS

{"ion_formed": "[OH+]=C(C=CCF)CS", "atom": "O", "proton_affinity_kcal_per_mol": 203.2}

C#CCOC(=O)CCl

{"ion_formed": "C#CCOC(=[OH+])CCl", "atom": "O", "proton_affinity_kcal_per_mol": 194.3}
{"ion_formed": "C#CC[OH+]C(=O)CCl", "atom": "O", "proton_affinity_kcal_per_mol": 175.3}

C=COCC1CO1

{"ion_formed": "C=COCC1C[OH+]1", "atom": "O", "proton_affinity_kcal_per_mol": 195.5}
{"ion_formed": "C=C[OH+]CC1CO1", "atom": "O", "proton_affinity_kcal_per_mol": 191.1}

CCCOCC(C)=O

{"ion_formed": "CCC[OH+]CC(C)=O", "atom": "O", "proton_affinity_kcal_per_mol": 203.5}

NCCOC(=O)C(O)O

{"ion_formed": "[NH3+]CCOC(=O)C(O)O", "atom": "N", "proton_affinity_kcal_per_mol": 221.3}